**Computed reaction enthalpies from bond strengths (isolated molecules, 298.15 K, bond dissociation enthalpies in kcal/mol, machine-learned potential, ±0.5 kcal/mol)**

CCC(N)C(=O)NCC#N + methane, C → CC(=O)NCC#N + CCCN; broken C-C in CCC(N)C(=O)NCC#N 85.3, C-H in methane, C 104.7; formed C-C in CC(=O)NCC#N 89.9, C-H in CCCN 92.3; ΔH 190.0 - 182.2 = 7.8 kcal/mol

C#CCC(C[Si](C)(C)C)N=O + methane, C → C[Si](C)(C)C + C#CCC(C)N=O; broken Si-C in C#CCC(C[Si](C)(C)C)N=O 89.1, C-H in methane, C 104.7; formed Si-C in C[Si](C)(C)C 93.0, C-H in C#CCC(C)N=O 100.5; ΔH 193.8 - 193.5 = 0.3 kcal/mol

CC(=O)Oc1cccc(C(C)(C)C)c1 + hydrogen, [H][H] → phenyl acetate, CC(=O)Oc1ccccc1 + isobutane, CC(C)C; broken C-C in CC(=O)Oc1cccc(C(C)(C)C)c1 98.9, H-H in hydrogen, [H][H] 104.1; formed C-H in phenyl acetate, CC(=O)Oc1ccccc1 112.9, C-H in isobutane, CC(C)C 96.8; ΔH 203.0 - 209.7 = -6.7 kcal/mol